# Conformers of c1cc2c([nH]1)NCC[C@H](NC[C@H]1CCCCNC1)C2, computed (gas phase, atoms numbered as in the SMILES, hydrogens last, ±0.1 kcal/mol)

conformer: shape, energy above the lowest (kcal/mol)
- 1: C8-C9-N10-C11 78°; C9-N10-C11-C12 174°; N10-C11-C12-C13 65°, 0.00
- 2: C8-C9-N10-C11 173°; C9-N10-C11-C12 -167°; N10-C11-C12-C13 -59°, 0.34
- 3: C8-C9-N10-C11 169°; C9-N10-C11-C12 -168°; N10-C11-C12-C13 178°, 0.37
- 4: C8-C9-N10-C11 162°; C9-N10-C11-C12 -175°; N10-C11-C12-C13 -63°; hydrogen bond N10-H···N17 2.17 Å, 1.01
- 5: C8-C9-N10-C11 70°; C9-N10-C11-C12 -116°; N10-C11-C12-C13 173°, 1.17